## Enthalpies of homolysis (calculated, isolated molecules, 298.15 K, ±0.03 eV)

### COc1ccc(C(O)C=CC(=O)CCl)cc1

bond	radicals formed	enthalpy of homolysis (eV)
C-H	COc1ccc([C](O)C=CC(=O)CCl)cc1 + [H]	2.694
C-O	[CH3] + [O]c1ccc(C(O)C=CC(=O)CCl)cc1	2.847
C-C	COc1cc[c]cc1 + O=C(C=C[CH]O)CCl	3.146
C-O	COc1ccc([CH]C=CC(=O)CCl)cc1 + [OH]	3.159
C-Cl	[CH2]C(=O)C=CC(O)c1ccc(OC)cc1 + [Cl]	3.286
C-C	COc1ccc(C(O)C=C[C]=O)cc1 + [CH2]Cl	3.444
C-C	COc1ccc([CH]O)cc1 + [CH]=CC(=O)CCl	3.819
C-H	COc1ccc(C(O)C=CC(=O)[CH]Cl)cc1 + [H]	3.878
C-C	[CH]=CC(O)c1ccc(OC)cc1 + O=[C]CCl	4.225
C-H	[CH2]Oc1ccc(C(O)C=CC(=O)CCl)cc1 + [H]	4.245
C-O	C[O] + O=C(C=CC(O)c1cc[c]cc1)CCl	4.436
O-H	COc1ccc(C([O])C=CC(=O)CCl)cc1 + [H]	4.622
C-H	COc1ccc(C(O)C=[C]C(=O)CCl)cc1 + [H]	4.706
C-H	COc1ccc(C(O)[C]=CC(=O)CCl)cc1 + [H]	4.728
C-H	COc1c[c]c(C(O)C=CC(=O)CCl)cc1 + [H]	4.884
C-H	COc1[c]cc(C(O)C=CC(=O)CCl)cc1 + [H]	4.891

### COc1ccc(C(O)C=CC(=O)P(C)C)cc1

bond	radicals formed	enthalpy of homolysis (eV)
C-H	COc1ccc([C](O)C=CC(=O)P(C)C)cc1 + [H]	2.679
C-P	COc1ccc(C(O)C=C[C]=O)cc1 + C[P]C	2.760
C-O	[CH3] + CP(C)C(=O)C=CC(O)c1ccc([O])cc1	2.794
C-P	COc1ccc(C(O)C=CC(=O)[P]C)cc1 + [CH3]	3.146
C-O	COc1ccc([CH]C=CC(=O)P(C)C)cc1 + [OH]	3.170
C-C	COc1cc[c]cc1 + CP(C)C(=O)C=C[CH]O	3.514
C-C	COc1ccc([CH]O)cc1 + [CH]=CC(=O)P(C)C	3.754
C-C	[CH]=CC(O)c1ccc(OC)cc1 + CP(C)[C]=O	3.914
C-H	[CH2]P(C)C(=O)C=CC(O)c1ccc(OC)cc1 + [H]	4.198
C-H	[CH2]Oc1ccc(C(O)C=CC(=O)P(C)C)cc1 + [H]	4.235
C-O	C[O] + CP(C)C(=O)C=CC(O)c1cc[c]cc1	4.434
O-H	COc1ccc(C([O])C=CC(=O)P(C)C)cc1 + [H]	4.614
C-H	COc1ccc(C(O)C=[C]C(=O)P(C)C)cc1 + [H]	4.615
C-H	COc1ccc(C(O)[C]=CC(=O)P(C)C)cc1 + [H]	4.672
C-H	COc1[c]cc(C(O)C=CC(=O)P(C)C)cc1 + [H]	4.877
C-H	COc1c[c]c(C(O)C=CC(=O)P(C)C)cc1 + [H]	4.878

### CP(C)C(=O)C=CCO

bond	radicals formed	enthalpy of homolysis (eV)
C-P	C[P]C + O=[C]C=CCO	2.768
C-P	[CH3] + C[P]C(=O)C=CCO	3.144
C-H	CP(C)C(=O)C=C[CH]O + [H]	3.290
C-O	[CH2]C=CC(=O)P(C)C + [OH]	3.378
C-C	CP(C)[C]=O + [CH]=CCO	3.886
C-H	[CH2]P(C)C(=O)C=CCO + [H]	4.201
C-C	[CH]=CC(=O)P(C)C + [CH2]O	4.229
O-H	CP(C)C(=O)C=CC[O] + [H]	4.579
C-H	CP(C)C(=O)C=[C]CO + [H]	4.599
C-H	CP(C)C(=O)[C]=CCO + [H]	4.609